## Calculated bond lengths and angles of CC(=O)O[C@](C)(N)C#N (isolated molecules, atoms numbered as in the SMILES, hydrogens last)

bond: length (Å)
C1-C2: 1.497
C2=O3: 1.203
C2-O4: 1.354
O4-C5: 1.461
C5-C6: 1.517
C5-N7: 1.421
C5-C8: 1.482
C8#N9: 1.155

angle: value (degrees)
C1-C2-O3: 125.8
C1-C2-O4: 110.8
O3-C2-O4: 123.4
C2-O4-C5: 117.0
O4-C5-C6: 104.0
O4-C5-N7: 115.2
O4-C5-C8: 107.7
C6-C5-N7: 110.7
C6-C5-C8: 109.5
N7-C5-C8: 109.5
C5-C8-N9: 175.6